Bonds broken and formed, calculated (isolated molecules, 298.15 K, bond dissociation enthalpies in kJ/mol, ±2 kJ/mol):

CCCN=CCC=O + methane (C) → butane (CCCC) + N=CCC=O; broken C-N in CCCN=CCC=O 320.2, C-H in methane (C) 438.0; formed C-C in butane (CCCC) 373.9, N-H in N=CCC=O 378.4; ΔH 758.2 - 752.3 = 5.9 kJ/mol